## Calculated enthalpies of homolysis of c1coc(C2CCO2)c1 (gas phase, 298.15 K, from a machine-learned potential, ±2 kJ/mol)

bond	radicals formed	enthalpy of homolysis (kJ/mol)
C-H	[c]1ccoc1C1CCO1 + [H]	502
C-H	[c]1coc(C2CCO2)c1 + [H]	502
C-H	[c]1ccc(C2CCO2)o1 + [H]	500
C-C	[c]1ccco1 + [CH]1CCO1	457
C-H	[CH]1COC1c1ccco1 + [H]	429
C-H	[CH]1CC(c2ccco2)O1 + [H]	402
C-H	c1coc([C]2CCO2)c1 + [H]	350